Bonds broken and formed, computed (isolated molecules, 298.15 K, bond dissociation enthalpies in kcal/mol, from a machine-learned potential, ±0.6 kcal/mol):

CC(=O)C[SiH2]OCc1cccs1 + bromine, BrBr -> 2-bromothiophene, Brc1cccs1 + CC(=O)C[SiH2]OCBr
Broken: C-C in CC(=O)C[SiH2]OCc1cccs1 106.2, Br-Br in bromine, BrBr 46.0
Formed: C-Br in 2-bromothiophene, Brc1cccs1 83.7, C-Br in CC(=O)C[SiH2]OCBr 69.5
ΔH = 152.2 - 153.2 = -1.0 kcal/mol